Enthalpies of isomers (computed, isolated molecules, 298.15 K)

C6H10ClNO (±0.8 kJ/mol):

isomer: enthalpy above the lowest of these (kJ/mol)
C=C[C@H](CO)N/C=C/Cl: 15
C=C[C@H](CO)N/C=C\Cl: 0

C14H13NO (±3 kJ/mol):

C=C/C=C(\CC#N)C(=O)Cc1ccccc1: 128
O/C(=C\c1ccccc1)Cc1ccncc1: 54
O=C[C@H](Cc1ccncc1)c1ccccc1: 41
CC(=O)c1cc(Cc2ccccc2)ccn1: 0

C16H17N3O3S (±1.4 kJ/mol):

NC(=O)[C@H]1c2cncnc2S[C@H](COc2ccccc2)C[C@H]1O: 7
NC(=O)[C@H]1c2cncnc2S[C@H](COc2ccccc2)C[C@@H]1O: 4
NC(=O)[C@H]1c2cncnc2S[C@@H](COc2ccccc2)C[C@H]1O: 1
NC(=O)[C@H]1c2cncnc2S[C@@H](COc2ccccc2)C[C@@H]1O: 0

C13H19FN4S2 (±1.3 kJ/mol):

CCN1CS[C@H]2C[C@](F)(N(CS)c3ccnnc3)C[C@@H]21: 44
CCN1CS[C@H]2C[C@@](F)(N(CS)c3ccnnc3)C[C@@H]21: 42
CCN1CS[C@H]2C[C@](F)(N(CS)c3ccnnc3)C[C@H]21: 6
CCN1CS[C@H]2C[C@@](F)(N(CS)c3ccnnc3)C[C@H]21: 0

C9H10FN (±0.9 kJ/mol):

CC/N=C\c1ccc(F)cc1: 26
CC/N=C/c1ccc(F)cc1: 0

C13H15NO (±1 kJ/mol):

C=CC(C=C)OC/C=C\c1ccncc1: 6
C=CC(C=C)OC/C=C/c1ccncc1: 0

C11H11NO2 (±1 kJ/mol):

C=C(/C=C\[N+](=O)[O-])Cc1ccccc1: 25
C=C(/C=C/[N+](=O)[O-])Cc1ccccc1: 0

C13H11NO3 (±3 kJ/mol):

CC(=O)Oc1ncccc1Oc1ccccc1: 157
COc1ccc(-c2ncccc2C(=O)O)cc1: 138
O=C(O)Cc1cccnc1Oc1ccccc1: 104
CC(=O)Oc1cccc2ccc(C(N)=O)cc12: 25
CC(=O)Nc1ccc2cccc(C(=O)O)c2c1: 0